# Reaction energies, computed (isolated molecules, 298.15 K, ±3 kJ/mol)

| reaction | reaction enthalpy (kJ/mol) | ΔG (kJ/mol) |
| --- | --- | --- |
| [SiH3]n1ccnn1 + nitric acid (O[N+](=O)[O-]) = O=[N+]([O-])c1cnnn1[SiH3] + water (O) | -103 | -93 |
| [SiH3]n1ccnn1 + chlorine (ClCl) = [SiH3]n1nncc1Cl + hydrogen chloride (Cl) | -104 | -102 |
| [SiH3]n1ccnn1 + nitric acid (O[N+](=O)[O-]) = O=[N+]([O-])c1cn([SiH3])nn1 + water (O) | -100 | -95 |
| [SiH3]n1ccnn1 + chlorine (ClCl) = [SiH3]n1cc(Cl)nn1 + hydrogen chloride (Cl) | -107 | -105 |
| c1cn(C2CO2)nn1 + nitric acid (O[N+](=O)[O-]) = O=[N+]([O-])c1cn(C2CO2)nn1 + water (O) | -99 | -94 |
| c1cn(C2CO2)nn1 + water (O) = OCC(O)n1ccnn1 | -120 | -72 |
| c1cn(C2CO2)nn1 + chlorine (ClCl) = ClC1OC1n1ccnn1 + hydrogen chloride (Cl) | -121 | -119 |
| c1cn(C2CO2)nn1 + nitric acid (O[N+](=O)[O-]) = O=[N+]([O-])c1cnnn1C1CO1 + water (O) | -86 | -79 |